Calculated positions (Å), a relaxed molecule. Atoms in no particular order

H1: at (5.466, 1.838, -0.098)
C2: at (4.794, 1.063, -0.448)
C3: at (0.085, -0.509, 0.171)
H4: at (-4.254, -0.222, -1.859)
O5: at (3.193, 2.101, 1.003)
H6: at (-5.402, -1.079, -0.798)
C7: at (3.458, 1.228, 0.208)
C8: at (-3.481, -0.770, 0.040)
H9: at (-4.082, -1.953, -1.615)
C10: at (-4.373, -1.023, -1.133)
H11: at (-2.312, 0.683, 1.879)
H12: at (-1.443, -1.276, 1.455)
C13: at (1.053, 0.366, 0.446)
O14: at (-3.839, -0.688, 1.191)
O15: at (-1.487, 0.768, 1.390)
O16: at (2.671, -0.694, -0.947)
C17: at (-1.280, -0.443, 0.767)
C18: at (2.384, 0.198, -0.174)
O19: at (-2.195, -0.641, -0.335)
H20: at (4.680, 1.113, -1.530)
H21: at (0.898, 1.200, 1.113)
H22: at (5.195, 0.075, -0.225)
H23: at (0.275, -1.335, -0.502)

Bonds of each atom but hydrogen, with their lengths:
C2: H1 1.084, C7 1.497, H20 1.089, H22 1.089
C3: C13 1.334, C17 1.491, H23 1.082
O5: C7 1.210
C7: C2 1.497, O5 1.210, C18 1.536
C8: C10 1.495, O14 1.208, O19 1.346
C10: H4 1.088, H6 1.084, C8 1.495, H9 1.087
C13: C3 1.334, C18 1.478, H21 1.079
O14: C8 1.208
O15: H11 0.963, C17 1.377
O16: C18 1.215
C17: C3 1.491, H12 1.093, O15 1.377, O19 1.446
C18: C7 1.536, C13 1.478, O16 1.215
O19: C8 1.346, C17 1.446

Double bonds: C3=C13, O5=C7, C8=O14, O16=C18

SMILES: CC(=O)O[C@H](O)/C=C/C(=O)C(C)=O

Atoms in the order of the SMILES: C10, C8, O14, O19, C17, O15, C3, C13, C18, O16, C7, C2, O5